**Electron affinities of radicals, calculated (isolated molecules, 298.15 K, ±1.8 kJ/mol)**

radical: anion | electron affinity (kJ/mol)
- C=CC[CH]C(N)=O: C=CC[CH-]C(N)=O | 152.4
- C=CCCC([NH])=O: C=CCCC([NH-])=O | 280.8